Calculated isomers (isolated molecules, 298.15 K, machine-learned potential, ±1 kJ/mol)

**C12H14N2O2**

isomer	ΔH relative to the lowest isomer listed (kJ/mol)
C=C[C@H]1C[C@@H]1COc1ncccc1/C=N\O	9
C=C[C@H]1C[C@H]1COc1ncccc1/C=N\O	9
C=C[C@H]1C[C@H]1COc1ncccc1/C=N/O	2
C=C[C@H]1C[C@@H]1COc1ncccc1/C=N/O	0

**C5H10O4S**

isomer	ΔH relative to the lowest isomer listed (kJ/mol)
CO[C@H](C[S@](C)=O)C(=O)O	0
CO[C@H](C[S@@](C)=O)C(=O)O	1